## Electron affinities of radicals (calculated, isolated molecules, 298.15 K, from a machine-learned potential, ±0.02 eV)

radical: anion | electron affinity (eV)
[CH2]S(=O)(=O)c1ccccc1C=C: C=Cc1ccccc1S([CH2-])(=O)=O | 2.438
[CH2]C(=O)Nc1ccccc1C: [CH2-]C(=O)Nc1ccccc1C | 1.920
CC(=O)[N]c1ccccc1C: CC(=O)[N-]c1ccccc1C | 2.613
[CH2]C(=O)Nc1ccccc1C(=O)O: [CH2-]C(=O)Nc1ccccc1C(=O)O | 2.068
CC(=O)[N]c1ccccc1C(=O)O: CC(=O)[N-]c1ccccc1C(=O)O | 3.819
CC(=O)Nc1ccccc1C([O])=O: CC(=O)Nc1ccccc1C(=O)[O-] | 4.255